Geometry and vibrations, calculated (gas phase, Å, at the energy minimum)

**CC(=O)CC[C@@H](C)OS(=O)(=O)O, C6H12O5S**

Harmonic vibrations (cm^-1): 40, 74, 86, 124, 139, 168, 178, 189, 236, 263, 310, 384, 402, 409, 436, 486, 534, 544, 564, 604, 617, 754, 794, 800, 847, 907, 918, 939, 968, 1015, 1028, 1034, 1110, 1147, 1168, 1188, 1232, 1263, 1280, 1330, 1349, 1360, 1403, 1407, 1417, 1424, 1468, 1472, 1481, 1485, 1496, 1503, 1508, 1744, 3043, 3045, 3048, 3067, 3086, 3102, 3114, 3128, 3129, 3146, 3171, 3279
Zero-point energy: 120.6 kcal/mol
Entropy at 298.15 K (vibrations below 60 cm^-1 counted as 60): 468.2 J/(mol K)
Rotational constants (GHz): 1.286, 0.615, 0.498

24
CC(=O)CC[C@@H](C)OS(=O)(=O)O C6H12O5S
S -1.7395 -1.3268 -1.6827
H 1.8022 0.7071 -1.1197
O -0.6381 -1.2158 1.6860
C -0.5608 1.9781 -1.6940
O -2.8023 -0.5334 -1.1721
C 1.3458 -0.6299 0.4975
O -0.4516 -0.4177 -1.7913
H -1.0740 0.6289 -0.1136
H 1.2267 1.5343 0.3183
H 0.1600 2.0503 -2.5073
H 1.1497 -1.4969 -0.1308
H 1.8058 -0.6532 3.3557
H 1.3687 0.9378 2.7648
O -1.3193 -2.3834 -0.6215
C 0.9750 -0.0563 2.9762
H 2.3913 -0.6458 0.8043
C 1.0777 0.6507 -0.3068
H -0.4594 2.8541 -1.0540
C 0.4648 -0.6924 1.7184
O -1.8380 -2.0078 -2.9112
C -0.3192 0.7200 -0.8939
H 0.1897 -0.0050 3.7228
H -1.5648 1.9652 -2.1110
H -1.1902 -1.9622 0.2658

**CC(=O)CC[C@@H](C)S, C6H12OS**

Harmonic vibrations (cm^-1): 38, 48, 105, 116, 205, 220, 248, 272, 311, 367, 372, 460, 487, 604, 636, 765, 807, 871, 909, 930, 976, 1024, 1033, 1108, 1124, 1152, 1200, 1220, 1263, 1324, 1332, 1386, 1395, 1410, 1414, 1453, 1474, 1476, 1486, 1500, 1501, 1771, 2686, 3028, 3030, 3036, 3044, 3071, 3078, 3086, 3105, 3115, 3133, 3163
Zero-point energy: 106.3 kcal/mol
Entropy at 298.15 K (vibrations below 60 cm^-1 counted as 60): 419.4 J/(mol K)
Rotational constants (GHz): 2.709, 0.940, 0.820

20
CC(=O)CC[C@@H](C)S C6H12OS
H -2.9113 0.0908 -2.2719
H 0.6391 -1.8447 0.3944
H 2.6788 0.7236 2.2232
H -0.4928 -0.9210 1.3762
C 1.2018 0.1948 0.7320
C 1.9320 -0.0459 2.0428
C -1.6502 0.5571 -0.5984
C -0.7303 -0.6375 -0.7301
H 2.9308 -0.8559 -0.5151
H -3.1213 1.7343 -1.6087
H -0.1209 -0.5078 -1.6275
H 1.2214 -0.0485 2.8702
H -1.6961 1.3165 -2.5874
O -1.7754 1.1620 0.4451
H 0.7163 1.1708 0.7629
S 2.3714 0.3529 -0.6572
H -1.3673 -1.5057 -0.9227
C -2.4040 0.9537 -1.8410
H 2.4363 -1.0135 2.0248
C 0.1417 -0.8761 0.4885

**CC(=O)CC[C@@H](C)[N+](=O)[O-], C6H11NO3**

Harmonic vibrations (cm^-1): 33, 43, 56, 120, 144, 185, 222, 266, 283, 312, 345, 455, 475, 533, 604, 649, 736, 781, 801, 877, 916, 940, 984, 1033, 1036, 1113, 1146, 1157, 1206, 1223, 1274, 1342, 1353, 1387, 1391, 1411, 1414, 1427, 1469, 1474, 1476, 1486, 1497, 1509, 1606, 1774, 3038, 3044, 3056, 3062, 3081, 3115, 3116, 3137, 3138, 3155, 3165
Zero-point energy: 108.7 kcal/mol
Entropy at 298.15 K (vibrations below 60 cm^-1 counted as 60): 437.1 J/(mol K)
Rotational constants (GHz): 2.127, 0.913, 0.778

21
CC(=O)CC[C@@H](C)[N+](=O)[O-] C6H11NO3
H -1.3205 -0.2140 -2.9898
H -0.1570 -1.6075 -1.3083
H -1.4868 1.5307 -2.7488
O 1.9524 0.9011 0.7300
C -0.8383 0.6724 -2.5856
O -1.8880 0.9363 0.7271
C -0.5291 0.4908 -1.1169
H -0.3973 -1.2057 1.1624
N -1.8078 0.3364 -0.3373
O -2.6599 -0.4180 -0.7783
C 1.1698 0.1300 2.8445
H 0.1530 0.4345 3.0965
H 1.1376 -1.9269 0.7611
H 0.0965 0.8420 -3.1169
H -0.0615 1.3711 -0.6874
C 0.3194 -0.7454 -0.8404
H 1.3262 -0.8619 3.2682
H 1.8777 0.8383 3.2628
C 1.2927 0.0932 1.3476
H 1.2787 -0.5798 -1.3294
C 0.5423 -1.0176 0.6389